## Electron affinities of radicals, calculated (isolated molecules, 298.15 K, ±2 kJ/mol)

| radical | anion | electron affinity (kJ/mol) |
| --- | --- | --- |
| [NH]Cc1cccc(N)c1Cl | [NH-]Cc1cccc(N)c1Cl | 103 |
| C=CCCC(C[NH])C(F)(F)F | C=CCCC(C[NH-])C(F)(F)F | 119 |
| [O]N=CC1CCC(Oc2ncsn2)C1 | [O-]N=CC1CCC(Oc2ncsn2)C1 | 158 |
| [O]CCC1C=CCC1 | [O-]CCC1C=CCC1 | 188 |
| [NH]c1cccc(CN)c1Cl | [NH-]c1cccc(CN)c1Cl | 198 |
| CC(C)(C)c1ccnc(C[O])c1 | CC(C)(C)c1ccnc(C[O-])c1 | 210 |
| O=C([CH]Cc1ccccc1)c1cccc(O)c1 | O=C([CH-]Cc1ccccc1)c1cccc(O)c1 | 219 |
| [O]c1cccc(C(=O)CCc2ccccc2)c1 | O=C(CCc1ccccc1)c1cccc([O-])c1 | 257 |
| CC(C)(C)C1=Cc2cccc(C(N)=O)c2[N]1 | CC(C)(C)c1cc2cccc(C(N)=O)c2[n-]1 | 284 |
| CC(C)(C)c1cc2cccc(C([NH])=O)c2[nH]1 | CC(C)(C)c1cc2cccc(C([NH-])=O)c2[nH]1 | 319 |